Conformers, computed (isolated molecules, atoms numbered as in the SMILES, hydrogens last, machine-learned potential, ±0.004 eV)

C[C@H]1C[C@@H]([C@H](O)C(C)(C)C[Si](C)(C)C)CCS1:

conformer	shape	energy above the lowest (eV)
1	C3-C4-C5-O6 57°; C4-C5-O6-H26 156°; C4-C5-C7-C8 -48°; C5-C7-C10-Si11 55°; C7-C10-Si11-C12 43°; C1 on C2 equatorial; C5 on C4 equatorial	0.000
2	C3-C4-C5-O6 28°; C4-C5-O6-H26 58°; C4-C5-C7-C8 56°; C5-C7-C10-Si11 165°; C7-C10-Si11-C12 47°; C1 on C2 equatorial; C5 on C4 equatorial	0.021
3	C3-C4-C5-O6 -155°; C4-C5-O6-H26 172°; C4-C5-C7-C8 69°; C5-C7-C10-Si11 48°; C7-C10-Si11-C12 -81°; C1 on C2 equatorial; C5 on C4 equatorial	0.049
4	C3-C4-C5-O6 -64°; C4-C5-O6-H26 -64°; C4-C5-C7-C8 -75°; C5-C7-C10-Si11 -168°; C7-C10-Si11-C12 -170°; C1 on C2 equatorial; C5 on C4 equatorial	0.059
5	C3-C4-C5-O6 -176°; C4-C5-O6-H26 165°; C4-C5-C7-C8 170°; C5-C7-C10-Si11 -67°; C7-C10-Si11-C12 -82°; C1 on C2 equatorial; C5 on C4 equatorial	0.105

C[C@H]1C[C@@H]([C@@H](O)C(C)(C)C[Si](C)(C)C)CCS1:

conformer	shape	energy above the lowest (eV)
1	C3-C4-C5-O6 62°; C4-C5-O6-H26 66°; C4-C5-C7-C8 36°; C5-C7-C10-Si11 51°; C7-C10-Si11-C12 -76°; C1 on C2 equatorial; C5 on C4 equatorial	0.000
2	C3-C4-C5-O6 175°; C4-C5-O6-H26 -67°; C4-C5-C7-C8 -170°; C5-C7-C10-Si11 -58°; C7-C10-Si11-C12 -46°; C1 on C2 equatorial; C5 on C4 equatorial	0.099
3	C3-C4-C5-O6 -74°; C4-C5-O6-H26 -174°; C4-C5-C7-C8 169°; C5-C7-C10-Si11 -161°; C7-C10-Si11-C12 -49°; C1 on C2 equatorial; C5 on C4 equatorial	0.104
4	C3-C4-C5-O6 -173°; C4-C5-O6-H26 61°; C4-C5-C7-C8 -47°; C5-C7-C10-Si11 57°; C7-C10-Si11-C12 176°; C1 on C2 equatorial; C5 on C4 equatorial	0.119
5	C3-C4-C5-O6 -76°; C4-C5-O6-H26 68°; C4-C5-C7-C8 50°; C5-C7-C10-Si11 -49°; C7-C10-Si11-C12 -162°; C1 on C2 equatorial; C5 on C4 equatorial	0.121

C[C@H]1C[C@H]([C@H](O)S[C@H]2CCSCO2)CS1:

conformer	shape	energy above the lowest (eV)
1	C3-C4-C5-O6 -175°; C4-C5-O6-H24 -174°; C4-C5-S7-C8 -172°; C5-S7-C8-C9 168°; S7 on C8 axial; hydrogen bond O6-H···O13 2.01 Å	0.000
2	C3-C4-C5-O6 70°; C4-C5-O6-H24 -178°; C4-C5-S7-C8 -167°; C5-S7-C8-C9 170°; S7 on C8 axial; hydrogen bond O6-H···O13 2.04 Å	0.030
3	C3-C4-C5-O6 -176°; C4-C5-O6-H24 -55°; C4-C5-S7-C8 98°; C5-S7-C8-C9 179°; S7 on C8 axial; hydrogen bond O6-H···O13 2.21 Å	0.108
4	C3-C4-C5-O6 -176°; C4-C5-O6-H24 -178°; C4-C5-S7-C8 58°; C5-S7-C8-C9 157°	0.165

C[C@H]1C[C@H]([C@@H](O)S[C@@H]2CCSCO2)CS1:

conformer	shape	energy above the lowest (eV)
1	C3-C4-C5-O6 55°; C4-C5-O6-H24 169°; C4-C5-S7-C8 163°; C5-S7-C8-C9 -179°; S7 on C8 equatorial; hydrogen bond O6-H···O13 2.01 Å	0.000
2	C3-C4-C5-O6 172°; C4-C5-O6-H24 172°; C4-C5-S7-C8 161°; C5-S7-C8-C9 -178°; S7 on C8 equatorial; hydrogen bond O6-H···O13 2.03 Å	0.031
3	C3-C4-C5-O6 57°; C4-C5-O6-H24 56°; C4-C5-S7-C8 -99°; C5-S7-C8-C9 175°; S7 on C8 equatorial; hydrogen bond O6-H···O13 2.14 Å	0.155
4	C3-C4-C5-O6 -34°; C4-C5-O6-H24 -177°; C4-C5-S7-C8 -57°; C5-S7-C8-C9 -157°; S7 on C8 equatorial	0.166
5	C3-C4-C5-O6 57°; C4-C5-O6-H24 73°; C4-C5-S7-C8 172°; C5-S7-C8-C9 -86°; S7 on C8 equatorial	0.182

C[C@H]1C[C@@H]([C@H](O)S[C@H]2CCSCO2)CS1:

conformer	shape	energy above the lowest (eV)
1	C3-C4-C5-O6 -57°; C4-C5-O6-H24 -174°; C4-C5-S7-C8 -172°; C5-S7-C8-C9 169°; S7 on C8 axial; hydrogen bond O6-H···O13 1.99 Å	0.000
2	C3-C4-C5-O6 -58°; C4-C5-O6-H24 -179°; C4-C5-S7-C8 61°; C5-S7-C8-C9 150°; S7 on C8 axial	0.053
3	C3-C4-C5-O6 -60°; C4-C5-O6-H24 -56°; C4-C5-S7-C8 99°; C5-S7-C8-C9 179°; S7 on C8 axial; hydrogen bond O6-H···O13 2.19 Å	0.122
4	C3-C4-C5-O6 -62°; C4-C5-O6-H24 166°; C4-C5-S7-C8 168°; C5-S7-C8-C9 -92°; S7 on C8 equatorial; hydrogen bond O6-H···O13 2.16 Å	0.147
5	C3-C4-C5-O6 43°; C4-C5-O6-H24 174°; C4-C5-S7-C8 67°; C5-S7-C8-C9 145°; S7 on C8 axial	0.166

C[C@H]1C[C@@](C)(N(C)C/C=N/c2cnc(C(N)=O)nn2)CN1:

conformer	shape	energy above the lowest (eV)
1	C3-C4-N6-C7 -61°; C4-N6-C8-C9 -160°; N6-C8-C9-N10 -137°; C9-N10-C11-C12 143°; N13-C14-C15-N16 177°	0.000
2	C3-C4-N6-C7 -62°; C4-N6-C8-C9 -159°; N6-C8-C9-N10 -133°; C9-N10-C11-C12 -144°; N13-C14-C15-N16 -177°	0.012
3	C3-C4-N6-C7 169°; C4-N6-C8-C9 156°; N6-C8-C9-N10 128°; C9-N10-C11-C12 144°; N13-C14-C15-N16 0°	0.069
4	C3-C4-N6-C7 169°; C4-N6-C8-C9 159°; N6-C8-C9-N10 140°; C9-N10-C11-C12 149°; N13-C14-C15-N16 3°	0.070
5	C3-C4-N6-C7 175°; C4-N6-C8-C9 -64°; N6-C8-C9-N10 133°; C9-N10-C11-C12 -145°; N13-C14-C15-N16 -179°	0.075